**Vibrations (calculated, isolated molecules, harmonic)**

**CO[C@H]1Sc2sc(CN[C@H]3C[C@@H](N)NCO3)nc2[C@H]1CN, C12H21N5O2S2**

Frequencies (harmonic, cm-1): 16, 26, 32, 43, 80, 106, 119, 127, 140, 154, 173, 183, 205, 218, 240, 249, 285, 288, 291, 317, 340, 349, 364, 383, 415, 440, 456, 507, 511, 513, 520, 536, 571, 597, 634, 657, 670, 691, 723, 779, 787, 830, 850, 864, 887, 897, 926, 940, 958, 968, 1000, 1032, 1037, 1049, 1053, 1088, 1108, 1110, 1134, 1144, 1154, 1169, 1170, 1183, 1189, 1205, 1209, 1226, 1238, 1247, 1264, 1284, 1290, 1300, 1314, 1330, 1364, 1370, 1375, 1380, 1385, 1407, 1413, 1415, 1421, 1430, 1474, 1478, 1487, 1493, 1496, 1497, 1502, 1509, 1519, 1524, 1552, 1647, 1669, 2957, 2985, 2999, 3010, 3013, 3034, 3036, 3040, 3050, 3081, 3087, 3093, 3097, 3142, 3154, 3504, 3507, 3512, 3548, 3598, 3600
Zero-point energy: 220.5 kcal/mol
Entropy at 298.15 K (vibrations below 60 cm^-1 counted as 60): 624.1 J/(mol K)
Rotational constants (GHz): 0.626, 0.110, 0.102

**CO[C@H]1Sc2sc(CN[C@H]3C[C@@H](N)NCO3)nc2[C@@H]1CN, C12H21N5O2S2**

Frequencies (harmonic, cm-1): 12, 20, 40, 46, 77, 92, 97, 115, 130, 145, 167, 176, 193, 199, 233, 251, 271, 280, 295, 300, 315, 341, 369, 378, 405, 423, 462, 466, 495, 506, 522, 547, 570, 619, 620, 656, 669, 707, 728, 778, 786, 813, 846, 849, 879, 908, 928, 968, 992, 992, 1016, 1027, 1037, 1042, 1044, 1094, 1096, 1099, 1110, 1141, 1143, 1160, 1182, 1183, 1193, 1207, 1210, 1226, 1232, 1240, 1256, 1262, 1271, 1299, 1323, 1338, 1340, 1355, 1374, 1378, 1389, 1409, 1414, 1422, 1428, 1438, 1474, 1477, 1494, 1498, 1505, 1508, 1512, 1516, 1519, 1527, 1553, 1660, 1664, 2986, 3007, 3009, 3012, 3025, 3040, 3046, 3057, 3063, 3075, 3077, 3090, 3114, 3138, 3152, 3490, 3497, 3505, 3525, 3587, 3592
Zero-point energy: 220.2 kcal/mol
Entropy at 298.15 K (vibrations below 60 cm^-1 counted as 60): 634.4 J/(mol K)
Rotational constants (GHz): 0.665, 0.092, 0.087

**CO[C@H]1c2[nH]ncc2S[C@H]2[C@H]1CC[C@H]2C(=O)N(C)c1cccs1, C16H19N3O2S2**

Frequencies (harmonic, cm-1): 14, 28, 38, 43, 47, 56, 76, 88, 93, 123, 137, 159, 201, 218, 225, 241, 251, 287, 321, 321, 340, 363, 373, 393, 415, 424, 451, 494, 508, 535, 550, 619, 627, 662, 667, 683, 698, 710, 748, 754, 766, 813, 829, 845, 859, 861, 871, 895, 912, 923, 937, 952, 970, 1001, 1024, 1054, 1068, 1086, 1096, 1105, 1116, 1128, 1139, 1143, 1152, 1167, 1181, 1185, 1202, 1214, 1237, 1244, 1246, 1257, 1272, 1290, 1306, 1319, 1323, 1340, 1343, 1350, 1364, 1377, 1396, 1398, 1431, 1441, 1460, 1476, 1481, 1484, 1495, 1501, 1503, 1508, 1518, 1523, 1591, 1594, 1721, 2977, 2989, 3043, 3058, 3060, 3062, 3078, 3080, 3112, 3116, 3126, 3136, 3141, 3167, 3218, 3230, 3253, 3257, 3676
Zero-point energy: 211.6 kcal/mol
Entropy at 298.15 K (vibrations below 60 cm^-1 counted as 60): 646.5 J/(mol K)
Rotational constants (GHz): 0.434, 0.142, 0.129

**CO[C@H]1c2[nH]ncc2S[C@H]2[C@@H]1CC[C@H]2C(=O)N(C)c1cccs1, C16H19N3O2S2**

Frequencies (harmonic, cm-1): 21, 34, 43, 55, 59, 69, 84, 96, 105, 122, 146, 156, 185, 209, 233, 246, 254, 292, 308, 322, 336, 368, 371, 406, 427, 444, 489, 509, 522, 546, 576, 619, 626, 655, 666, 678, 688, 705, 711, 749, 761, 772, 838, 848, 853, 863, 867, 886, 918, 933, 944, 951, 956, 1002, 1023, 1044, 1062, 1075, 1099, 1108, 1111, 1122, 1129, 1133, 1154, 1156, 1170, 1182, 1211, 1227, 1236, 1237, 1246, 1252, 1285, 1289, 1296, 1305, 1318, 1338, 1342, 1351, 1368, 1376, 1388, 1398, 1404, 1446, 1448, 1476, 1484, 1493, 1500, 1502, 1510, 1514, 1517, 1520, 1591, 1602, 1731, 3007, 3016, 3041, 3049, 3056, 3064, 3070, 3078, 3105, 3108, 3122, 3141, 3141, 3175, 3212, 3226, 3252, 3258, 3673
Zero-point energy: 211.7 kcal/mol
Entropy at 298.15 K (vibrations below 60 cm^-1 counted as 60): 640.7 J/(mol K)
Rotational constants (GHz): 0.342, 0.191, 0.171

**CO[C@H]1c2[nH]ncc2S[C@@H]2[C@H]1CC[C@@H]2C(=O)N(C)c1cccs1, C16H19N3O2S2**

Frequencies (harmonic, cm-1): 6, 22, 39, 50, 52, 66, 91, 94, 111, 124, 141, 146, 173, 190, 224, 242, 244, 282, 297, 306, 336, 372, 382, 419, 437, 451, 453, 513, 521, 546, 577, 609, 626, 650, 656, 685, 690, 702, 710, 748, 755, 770, 811, 838, 852, 859, 866, 882, 917, 932, 946, 956, 987, 1007, 1029, 1047, 1063, 1083, 1097, 1106, 1116, 1128, 1133, 1146, 1158, 1161, 1175, 1185, 1216, 1227, 1234, 1236, 1242, 1278, 1279, 1290, 1296, 1306, 1315, 1337, 1345, 1350, 1367, 1378, 1397, 1404, 1406, 1442, 1454, 1479, 1485, 1494, 1502, 1509, 1516, 1517, 1518, 1525, 1590, 1618, 1731, 2946, 3001, 3009, 3043, 3057, 3065, 3066, 3078, 3091, 3112, 3112, 3143, 3144, 3177, 3212, 3227, 3253, 3258, 3685
Zero-point energy: 211.5 kcal/mol
Entropy at 298.15 K (vibrations below 60 cm^-1 counted as 60): 644.2 J/(mol K)
Rotational constants (GHz): 0.353, 0.160, 0.159

**CO[C@H]1c2c(C=O)ncnc2[C@H]1C#CC(F)F, C11H8F2N2O2**

Frequencies (harmonic, cm-1): 10, 28, 38, 73, 96, 112, 119, 132, 149, 160, 187, 232, 297, 319, 354, 390, 417, 447, 472, 528, 538, 546, 620, 644, 687, 721, 751, 769, 798, 904, 927, 978, 1018, 1027, 1036, 1099, 1107, 1126, 1134, 1172, 1184, 1190, 1205, 1228, 1242, 1273, 1297, 1330, 1376, 1379, 1390, 1405, 1418, 1473, 1484, 1503, 1512, 1625, 1645, 1764, 2326, 2993, 3017, 3032, 3080, 3086, 3112, 3160, 3201
Zero-point energy: 110.2 kcal/mol
Entropy at 298.15 K (vibrations below 60 cm^-1 counted as 60): 534.4 J/(mol K)
Rotational constants (GHz): 0.825, 0.252, 0.207